Computed geometry (gas phase, Å, at the energy minimum):

29
C10H17FO
H 1.281 0.655 2.614
C -2.258 -1.170 -1.335
H 0.113 -0.142 -0.935
H -3.078 -0.469 -1.276
C 0.454 1.221 0.681
C 0.467 1.253 2.207
H -0.472 0.879 2.611
C -1.835 -1.491 -2.549
C 1.238 -1.206 0.513
C 1.898 -1.924 -0.394
H 1.706 -1.799 -1.452
C 0.184 -0.200 0.159
H -1.623 1.832 0.534
H -2.447 -2.083 0.582
C -1.664 -1.677 -0.056
F -0.808 -2.338 -2.746
H 2.642 -2.654 -0.106
O -1.072 -0.625 0.691
H 2.620 1.084 0.512
H 1.423 -1.361 1.570
H -0.937 -2.465 -0.257
C -0.649 2.142 0.162
H 1.820 1.661 -0.951
H 0.607 2.278 2.553
C 1.800 1.697 0.140
H 1.977 2.728 0.447
H -2.247 -1.129 -3.478
H -0.678 2.134 -0.929
H -0.463 3.167 0.487
SMILES: C=C[C@@H](OC/C=C\F)C(C)(C)C

25
C11H14
H 2.602 -1.838 -0.078
C -0.463 0.939 0.430
C -0.792 2.309 -0.198
C 0.864 -1.699 2.821
H 1.610 -3.084 -0.835
C 1.687 -2.016 -0.643
H -3.042 2.580 -0.119
C 0.366 -0.046 -0.303
H 2.702 -0.985 -2.290
H -0.060 1.078 1.437
H -2.354 0.169 1.434
H -2.364 0.183 -0.345
C 1.694 -1.154 -1.914
H -2.199 2.671 1.438
C 0.501 -1.481 0.188
C -1.992 0.685 0.548
H 1.128 -1.625 -2.723
C 1.013 0.109 -1.461
C 0.693 -1.605 1.631
H -0.860 2.229 -1.283
H -0.158 3.154 0.062
H 1.018 1.024 -2.038
C -2.191 2.213 0.450
H -0.417 -2.020 -0.073
H 1.014 -1.790 3.868
SMILES: C#C[C@@H]1CCC=C1C1CCC1